## Heats of reaction, calculated (gas phase, 298.15 K, ±0.5 kcal/mol)

reaction: type | heat of reaction (kcal/mol)
- O=C(S)CCO + chlorine, ClCl ⇌ O=C(S)C(Cl)CO + hydrogen chloride, Cl: chlorination of a saturated carbon | -25.8